## Computed reaction energies (gas phase, 298.15 K, ±0.6 kcal/mol)

| reaction | type | reaction enthalpy (kcal/mol) | Gibbs energy of reaction (kcal/mol) | log10 K |
| --- | --- | --- | --- | --- |
| C=CC1CN(N)CCO1 + Br (hydrogen bromide) ⇌ NN1CCOC(CCBr)C1 | addition of hydrogen bromide to the C=C bond | -16.4 | -5.6 | 4.1 |
| C=CC1CN(N)CCO1 + C=CC=C (1,3-butadiene) ⇌ NN1CCOC(C2CC=CCC2)C1 | Diels-Alder reaction with 1,3-butadiene | -37.3 | -22.1 | 16.2 |
| C=CC1CN(N)CCO1 + C (methane) ⇌ C=C (ethylene) + CC1CN(N)CCO1 | exchange of groups with methane | 3.5 | 2.6 | -1.9 |
| C=CC1CN(N)CCO1 + [H][H] (hydrogen) ⇌ CCC1CN(N)CCO1 | hydrogenation of the C=C bond | -31.6 | -23.0 | 16.9 |
| C=CC1CN(N)CCO1 + ClCl (chlorine) ⇌ C=CC1OCCN(N)C1Cl + Cl (hydrogen chloride) | chlorination of a saturated carbon | -32.0 | -31.1 | 22.8 |
| C=CC1CN(N)CCO1 + ClCl (chlorine) ⇌ C=CC1(Cl)CN(N)CCO1 + Cl (hydrogen chloride) | chlorination of a saturated carbon | -32.5 | -31.7 | 23.3 |
| C=CC1CN(N)CCO1 + Br (hydrogen bromide) ⇌ CC(Br)C1CN(N)CCO1 | addition of hydrogen bromide to the C=C bond | -18.4 | -7.6 | 5.6 |
| C=CC1CN(N)CCO1 + O (water) ⇌ NN1CCOC(CCO)C1 | addition of water to the C=C bond | -9.2 | 1.4 | -1.0 |